Computed geometry (gas phase, Å, at the energy minimum)

37
C11H18N4O2S2
H -1.1177 -0.8595 -3.1210
H 3.8539 4.1384 -0.2135
C 1.6591 2.8296 1.1042
H 2.5943 0.0227 -0.2014
S -1.0762 0.8777 -0.9446
N -0.2262 1.4747 0.3042
H -1.6116 -2.2913 3.1262
H 4.1081 0.5867 1.5578
N -0.8471 -1.4074 1.4562
N -1.6678 -2.1997 2.1284
H -2.6898 -3.8729 -1.3751
O -0.5416 1.4524 -2.1380
C -1.2519 -1.5713 0.1941
C 1.2203 1.6635 0.2132
H 1.4826 -0.3106 1.1222
H 3.4942 3.1044 2.2630
H 1.4758 3.7965 0.6403
C 3.1199 1.0325 1.6583
C -2.7868 -1.8551 -2.1546
H -3.3410 -0.9434 -1.9327
C -0.7059 -0.8878 -1.0092
H 1.0995 2.7951 2.0443
S 4.2129 2.8648 -0.0171
H 0.3836 -0.9315 -1.0406
H -3.1463 -2.2342 -3.1105
C 3.1227 2.5443 1.4086
H -4.1144 -2.9880 -0.8537
H -0.7390 -2.4461 -2.4680
H 2.7868 0.8604 2.6828
C 2.0949 0.4624 0.6607
N -2.5708 -2.8631 1.4218
C -1.2971 -1.5256 -2.2785
H -0.5711 1.1197 1.1875
O -2.4564 1.0142 -0.6052
C -3.0494 -2.8911 -1.0577
H 1.4244 1.9089 -0.8253
C -2.3247 -2.4703 0.1730

Structure: O=S(=O)(N[C@@H]1CC[C@@H](S)C1)[C@@H]1CCCc2n[nH]nc21